Distorted molecules: computed positions (Å) and forces (kJ/mol/Å, ±0.9); atoms in the order of the SMILES, hydrogens last

# C=C[C@@H](O/C=C\C(=C)C)C(N)=O

Energy above the relaxed shape: 114.2 kJ/mol

25
positions, forces
C -3.606 -0.025 0.731 0.1 1.8 1.9
C -2.331 -0.189 1.072 0.6 0.7 2.6
C -1.392 -1.082 0.323 5.2 5.6 1.4
O -0.209 -0.381 -0.066 -0.2 1.9 -1.5
C -0.399 0.574 -1.020 1.6 -0.7 -0.3
C 0.573 1.368 -1.487 -1.9 -0.3 -0.3
C 1.982 1.424 -1.109 -3.1 -1.2 2.2
C 2.781 2.323 -1.704 4.2 0.6 0.5
C 2.526 0.488 -0.066 3.2 0.6 -2.5
C -0.979 -2.268 1.194 18.8 -38.4 23.6
N 0.299 -2.248 1.633 153.7 -395.4 277.5
O -1.790 -3.126 1.477 -13.1 -1.1 -3.0
H -4.261 0.615 1.304 0.6 -0.5 -0.7
H -4.028 -0.540 -0.121 -0.3 -1.3 -1.3
H -1.909 0.321 1.930 -0.7 -0.8 -1.6
H -1.887 -1.499 -0.557 0.4 -1.7 0.1
H -1.412 0.657 -1.395 0.6 0.4 0.3
H 0.257 2.064 -2.253 0.1 0.1 0.0
H 2.400 3.001 -2.454 -1.0 1.0 -1.6
H 3.829 2.395 -1.450 -0.7 0.0 -0.2
H 2.396 -0.549 -0.376 -0.4 -1.4 0.1
H 2.006 0.617 0.882 -1.1 0.5 1.7
H 3.587 0.673 0.088 -0.6 0.0 0.2
H 0.723 -3.269 2.324 -189.0 435.2 -302.9
H 0.946 -1.578 1.262 23.2 -5.4 3.8

# CC(=O)C[C@@H]1CC[C@@H](C2CCC2)C1

Energy above the relaxed shape: 867.0 kJ/mol

33
positions, forces
C 1.164 -4.476 1.255 266.6 169.8 319.1
C 0.571 -3.368 0.476 571.8 281.5 -5.4
O -0.538 -3.188 0.196 -406.6 -41.5 -64.5
C 1.698 -2.183 0.071 -461.3 -268.9 752.3
C 1.055 -1.031 -0.278 -230.3 246.9 -583.0
C 1.924 0.029 -0.745 946.7 -27.1 -333.1
C 1.383 1.288 -1.171 -187.8 408.2 806.0
C 0.167 1.230 0.022 20.4 87.0 143.7
C -1.211 1.524 -0.471 -119.4 120.1 -231.5
C -2.501 1.730 0.479 164.6 -377.0 63.2
C -2.934 2.866 -0.478 -421.5 -170.7 125.3
C -1.584 3.096 -1.098 -468.9 -870.2 265.2
C 0.324 -0.264 0.615 -410.2 485.5 713.9
H 0.363 -5.091 1.388 -133.6 -300.4 -4.2
H 1.305 -4.138 2.386 -49.9 15.4 -198.4
H 2.262 -4.786 1.136 -195.3 -4.4 -83.1
H 2.217 -2.722 -0.487 490.1 -345.0 -522.5
H 2.124 -2.118 1.061 81.3 36.4 19.4
H 0.393 -1.121 -1.225 47.0 -64.4 126.5
H 2.456 -0.252 -1.755 -29.2 -61.3 163.1
H 2.950 0.160 -0.033 -278.1 -16.8 -137.2
H 1.762 2.336 -0.713 12.1 -248.8 -197.7
H 0.774 1.351 -1.953 -146.4 20.9 -378.7
H 0.252 2.040 0.842 73.4 -130.7 -84.3
H -1.358 0.914 -1.390 -65.3 -19.7 73.3
H -3.151 0.609 0.623 146.8 345.4 -42.7
H -2.059 1.963 1.532 -107.7 10.3 -167.3
H -3.451 3.645 0.149 42.9 -19.8 -122.0
H -3.786 2.284 -1.142 215.1 192.3 103.4
H -1.094 3.642 -0.558 538.0 648.0 483.3
H -1.605 3.106 -2.045 53.1 71.8 -660.6
H -0.760 -0.406 0.922 115.6 -109.1 -50.3
H 0.833 -0.111 1.756 -74.1 -63.5 -291.6